**Enthalpies of isomers (computed, gas phase, 298.15 K, machine-learned potential, ±0.2 kcal/mol)**

C10H13BFNO3

{"isomer": "CO/C(Cc1ccc(F)cc1)=N\\CB(O)O", "relative_enthalpy_kcal_per_mol": 3.7}
{"isomer": "CO/C(Cc1ccc(F)cc1)=N/CB(O)O", "relative_enthalpy_kcal_per_mol": 0.0}

C6H10F2O2

{"isomer": "COC/C=C\\OCC(F)F", "relative_enthalpy_kcal_per_mol": 1.7}
{"isomer": "COC/C=C/OCC(F)F", "relative_enthalpy_kcal_per_mol": 0.0}